## Computed bond dissociation enthalpy by substituent (isolated molecules, 298.15 K, machine-learned potential, ±2 kJ/mol)

substituent: molecule, product, bond dissociation enthalpy (kJ/mol)
formyl: CC(COc1ccccc1)OC(=O)CC=O, CC(COc1ccccc1)OC(=O)[CH]C=O + [H], 381
bromo: CC(COc1ccccc1)OC(=O)CBr, CC(COc1ccccc1)OC(=O)[CH]Br + [H], 391
dihydroxyboryl: CC(COc1ccccc1)OC(=O)CB(O)O, CC(COc1ccccc1)OC(=O)[CH]B(O)O + [H], 397
2-hydroxyethyl: CC(COc1ccccc1)OC(=O)CCCO, CC(COc1ccccc1)OC(=O)[CH]CCO + [H], 398
H: CC(=O)OC(C)COc1ccccc1, [CH2]C(=O)OC(C)COc1ccccc1 + [H], 412
trifluoromethyl: CC(COc1ccccc1)OC(=O)CC(F)(F)F, CC(COc1ccccc1)OC(=O)[CH]C(F)(F)F + [H], 422

tert-butyl: CC(C)(C)CP(C)(C)=O, [CH2]P(C)(=O)CC(C)(C)C + [H], 429
hydroxy: CP(C)(=O)CO, [CH2]P(C)(=O)CO + [H], 430
methylthio: CSCP(C)(C)=O, [CH2]P(C)(=O)CSC + [H], 430
methylsulfinyl: CS(=O)CP(C)(C)=O, [CH2]P(C)(=O)CS(C)=O + [H], 430
isopropyl: CC(C)CP(C)(C)=O, [CH2]P(C)(=O)CC(C)C + [H], 430
acetoxy: CC(=O)OCP(C)(C)=O, [CH2]P(C)(=O)COC(C)=O + [H], 430
4-methoxyphenyl: COc1ccc(CP(C)(C)=O)cc1, [CH2]P(C)(=O)Cc1ccc(OC)cc1 + [H], 430
acetamido: CC(=O)NCP(C)(C)=O, [CH2]P(C)(=O)CNC(C)=O + [H], 430
benzyl: CP(C)(=O)CCc1ccccc1, [CH2]P(C)(=O)CCc1ccccc1 + [H], 430
ethyl: CCCP(C)(C)=O, [CH2]P(C)(=O)CCC + [H], 430
allyl: C=CCCP(C)(C)=O, [CH2]P(C)(=O)CCC=C + [H], 430
methoxymethyl: COCCP(C)(C)=O, [CH2]P(C)(=O)CCOC + [H], 430
phenyl: CP(C)(=O)Cc1ccccc1, [CH2]P(C)(=O)Cc1ccccc1 + [H], 430
amino: CP(C)(=O)CN, [CH2]P(C)(=O)CN + [H], 431
dimethylphosphino: CP(C)CP(C)(C)=O, [CH2]P(C)(=O)CP(C)C + [H], 431
4-methylphenyl: Cc1ccc(CP(C)(C)=O)cc1, [CH2]P(C)(=O)Cc1ccc(C)cc1 + [H], 431
4-cyanophenyl: CP(C)(=O)Cc1ccc(C#N)cc1, [CH2]P(C)(=O)Cc1ccc(C#N)cc1 + [H], 431
oxiranyl: CP(C)(=O)CC1CO1, [CH2]P(C)(=O)CC1CO1 + [H], 431
acetyl: CC(=O)CP(C)(C)=O, [CH2]P(C)(=O)CC(C)=O + [H], 431
silyl: CP(C)(=O)C[SiH3], [CH2]P(C)(=O)C[SiH3] + [H], 431
cyclopropyl: CP(C)(=O)CC1CC1, [CH2]P(C)(=O)CC1CC1 + [H], 431
cyclobutyl: CP(C)(=O)CC1CCC1, [CH2]P(C)(=O)CC1CCC1 + [H], 431
4-(trifluoromethyl)phenyl: CP(C)(=O)Cc1ccc(C(F)(F)F)cc1, [CH2]P(C)(=O)Cc1ccc(C(F)(F)F)cc1 + [H], 431
H: CP(C)(C)=O (trimethylphosphine oxide), [CH2]P(C)(C)=O + [H], 431
isopropenyl: C=C(C)CP(C)(C)=O, [CH2]P(C)(=O)CC(=C)C + [H], 431
formyl: CP(C)(=O)CC=O, [CH2]P(C)(=O)CC=O + [H], 431
fluoromethyl: CP(C)(=O)CCF, [CH2]P(C)(=O)CCF + [H], 431
4-chlorophenyl: CP(C)(=O)Cc1ccc(Cl)cc1, [CH2]P(C)(=O)Cc1ccc(Cl)cc1 + [H], 431
2-thienyl: CP(C)(=O)Cc1cccs1, [CH2]P(C)(=O)Cc1cccs1 + [H], 431
4-fluorophenyl: CP(C)(=O)Cc1ccc(F)cc1, [CH2]P(C)(=O)Cc1ccc(F)cc1 + [H], 431
methylsulfonyl: CP(C)(=O)CS(C)(=O)=O, [CH2]P(C)(=O)CS(C)(=O)=O + [H], 431
ethynyl: C#CCP(C)(C)=O, C#CCP([CH2])(C)=O + [H], 431
4-pyridyl: CP(C)(=O)Cc1ccncc1, [CH2]P(C)(=O)Cc1ccncc1 + [H], 431
4-nitrophenyl: CP(C)(=O)Cc1ccc([N+](=O)[O-])cc1, [CH2]P(C)(=O)Cc1ccc([N+](=O)[O-])cc1 + [H], 432
hydroxymethyl: CP(C)(=O)CCO, [CH2]P(C)(=O)CCO + [H], 432
phenoxy: CP(C)(=O)COc1ccccc1, [CH2]P(C)(=O)COc1ccccc1 + [H], 432
difluoromethyl: CP(C)(=O)CC(F)F, [CH2]P(C)(=O)CC(F)F + [H], 432
cyano: CP(C)(=O)CC#N, [CH2]P(C)(=O)CC#N + [H], 432
bromo: CP(C)(=O)CBr, [CH2]P(C)(=O)CBr + [H], 432
carboxymethyl: CP(C)(=O)CCC(=O)O, [CH2]P(C)(=O)CCC(=O)O + [H], 433

H: CC#CCCc1ccccc1, [C]#CC + [CH2]Cc1ccccc1, 522
amino: NCC#CCCc1ccccc1, [C]#CCN + [CH2]Cc1ccccc1, 523
dimethylamino: CN(C)CC#CCCc1ccccc1, [C]#CCN(C)C + [CH2]Cc1ccccc1, 523
methyl: CCC#CCCc1ccccc1, [C]#CCC + [CH2]Cc1ccccc1, 523
phenyl: C(#CCc1ccccc1)CCc1ccccc1, [C]#CCc1ccccc1 + [CH2]Cc1ccccc1, 524
isopropyl: CC(C)CC#CCCc1ccccc1, [C]#CCC(C)C + [CH2]Cc1ccccc1, 525
tert-butyl: CC(C)(C)CC#CCCc1ccccc1, [C]#CCC(C)(C)C + [CH2]Cc1ccccc1, 526
ethyl: CCCC#CCCc1ccccc1, [C]#CCCC + [CH2]Cc1ccccc1, 526
cyclopropyl: C(#CCC1CC1)CCc1ccccc1, [C]#CCC1CC1 + [CH2]Cc1ccccc1, 527
vinyl: C=CCC#CCCc1ccccc1, [C]#CCC=C + [CH2]Cc1ccccc1, 527
methoxy: COCC#CCCc1ccccc1, [C]#CCOC + [CH2]Cc1ccccc1, 528
ethynyl: C#CCC#CCCc1ccccc1, [C]#CCC#C + [CH2]Cc1ccccc1, 528
aminomethyl: NCCC#CCCc1ccccc1, [C]#CCCN + [CH2]Cc1ccccc1, 528
hydroxy: OCC#CCCc1ccccc1, [C]#CCO + [CH2]Cc1ccccc1, 529
fluoro: FCC#CCCc1ccccc1, [C]#CCF + [CH2]Cc1ccccc1, 529
mercapto: SCC#CCCc1ccccc1, [C]#CCS + [CH2]Cc1ccccc1, 530
formyl: O=CCC#CCCc1ccccc1, [C]#CCC=O + [CH2]Cc1ccccc1, 530
chloro: ClCC#CCCc1ccccc1, [C]#CCCl + [CH2]Cc1ccccc1, 531
hydroxymethyl: OCCC#CCCc1ccccc1, [C]#CCCO + [CH2]Cc1ccccc1, 531
bromo: BrCC#CCCc1ccccc1, [C]#CCBr + [CH2]Cc1ccccc1, 532
trifluoromethyl: FC(F)(F)CC#CCCc1ccccc1, [C]#CCC(F)(F)F + [CH2]Cc1ccccc1, 532
methylthio: CSCC#CCCc1ccccc1, [C]#CCSC + [CH2]Cc1ccccc1, 532
methoxycarbonyl: COC(=O)CC#CCCc1ccccc1, [C]#CCC(=O)OC + [CH2]Cc1ccccc1, 532
carboxy: O=C(O)CC#CCCc1ccccc1, [C]#CCC(=O)O + [CH2]Cc1ccccc1, 532
benzyl: C(#CCCc1ccccc1)CCc1ccccc1, [C]#CCCc1ccccc1 + [CH2]Cc1ccccc1, 533
acetyl: CC(=O)CC#CCCc1ccccc1, [C]#CCC(C)=O + [CH2]Cc1ccccc1, 533
cyano: N#CCC#CCCc1ccccc1, [C]#CCC#N + [CH2]Cc1ccccc1, 534
acetamido: CC(=O)NCC#CCCc1ccccc1, [C]#CCNC(C)=O + [CH2]Cc1ccccc1, 534
carbamoyl: NC(=O)CC#CCCc1ccccc1, [C]#CCC(N)=O + [CH2]Cc1ccccc1, 535
acetoxy: CC(=O)OCC#CCCc1ccccc1, [C]#CCOC(C)=O + [CH2]Cc1ccccc1, 536
nitro: O=[N+]([O-])CC#CCCc1ccccc1, [C]#CC[N+](=O)[O-] + [CH2]Cc1ccccc1, 539
methylsulfonyl: CS(=O)(=O)CC#CCCc1ccccc1, [C]#CCS(C)(=O)=O + [CH2]Cc1ccccc1, 544